Computed positions (pm), relaxed molecules. Atoms in the order of the SMILES, hydrogens last

# C[S@@](=O)CC(=O)O/N=C\c1cccs1

Bonds of each atom but hydrogen, with their lengths:
C1: S2 179.4, H15 108.7, H16 109.0, H17 108.7
S2: C1 179.4, O3 147.7, C4 182.8
O3: S2 147.7
C4: S2 182.8, C5 150.2, H18 108.8, H19 108.7
C5: C4 150.2, O6 119.6, O7 135.8
O6: C5 119.6
O7: C5 135.8, N8 141.9
N8: O7 141.9, C9 128.2
C9: N8 128.2, C10 144.6, H20 108.3
C10: C9 144.6, C11 138.1, S14 172.3
C11: C10 138.1, C12 141.1, H21 107.9
C12: C11 141.1, C13 137.0, H22 108.0
C13: C12 137.0, S14 170.4, H23 107.7
S14: C10 172.3, C13 170.4

Angles: C1–S2–O3 107°, C1–S2–C4 98°, O3–S2–C4 107°, S2–C4–C5 112°, C4–C5–O6 125°, C4–C5–O7 109°, O6–C5–O7 126°, C5–O7–N8 113°, O7–N8–C9 109°, N8–C9–C10 132°, C9–C10–C11 123°, C9–C10–S14 127°, C11–C10–S14 111°, C10–C11–C12 113°, C11–C12–C13 112°, C12–C13–S14 113°, C10–S14–C13 92°

Positions:
C1 370.8 85.0 134.3
S2 262.0 155.9 10.5
O3 220.8 45.8 -79.0
C4 120.4 193.1 120.0
C5 64.4 68.9 183.2
O6 105.5 17.9 283.3
O7 -37.0 22.3 105.8
N8 -96.8 -95.1 158.6
C9 -170.6 -148.4 68.3
C10 -196.6 -111.6 -69.1
C11 -283.4 -182.4 -149.8
C12 -292.3 -130.0 -280.5
C13 -211.7 -20.4 -297.0
S14 -125.1 19.1 -155.7
H15 323.1 -0.7 181.1
H16 395.5 160.9 208.5
H17 460.0 54.8 80.1
H18 155.9 261.2 197.1
H19 47.4 241.9 55.9
H20 -221.5 -237.1 103.8
H21 -337.7 -268.8 -114.7
H22 -354.5 -171.1 -358.6
H23 -198.4 38.6 -386.1

# O=[N+]([O-])c1ccc(-c2ccnc(S)n2)cc1

Bonds of each atom but hydrogen, with their lengths:
O1: N2 122.1
N2: O1 122.1, O3 122.3, C4 146.9
O3: N2 122.3
C4: N2 146.9, C5 138.6, C16 138.6
C5: C4 138.6, C6 138.7, H17 107.9
C6: C5 138.7, C7 139.6, H18 108.1
C7: C6 139.6, C8 148.0, C15 139.7
C8: C7 148.0, C9 139.4, N14 133.7
C9: C8 139.4, C10 138.6, H19 107.8
C10: C9 138.6, N11 133.3, H20 108.3
N11: C10 133.3, C12 133.5
C12: N11 133.5, S13 175.3, N14 133.2
S13: C12 175.3, H21 133.8
N14: C8 133.7, C12 133.2
C15: C7 139.7, C16 138.6, H22 107.9
C16: C4 138.6, C15 138.6, H23 107.8

Angles: O1–N2–O3 125°, O1–N2–C4 118°, O3–N2–C4 117°, N2–C4–C5 119°, N2–C4–C16 119°, C5–C4–C16 122°, C4–C5–C6 118°, C5–C6–C7 121°, C6–C7–C8 121°, C6–C7–C15 119°, C8–C7–C15 119°, C7–C8–C9 122°, C7–C8–N14 117°, C9–C8–N14 121°, C8–C9–C10 117°, C9–C10–N11 123°, C10–N11–C12 115°, N11–C12–S13 118°, N11–C12–N14 127°, S13–C12–N14 114°, C8–N14–C12 117°, C7–C15–C16 120°, C4–C16–C15 119°

Positions:
O1 -165.8 -53.0 482.8
N2 -213.8 -91.8 377.4
O3 -317.9 -155.1 367.0
C4 -141.2 -60.1 253.7
C5 -20.1 6.6 262.9
C6 48.4 35.1 145.7
C7 -4.1 -1.6 21.7
C8 68.4 27.8 -103.9
C9 206.3 47.5 -107.9
C10 262.4 73.6 -231.9
N11 190.7 80.3 -344.1
C12 59.8 59.1 -328.9
S13 -42.6 65.1 -471.1
N14 -5.0 33.0 -215.5
C15 -127.3 -67.2 15.9
C16 -196.3 -97.7 132.2
H17 18.2 35.2 359.6
H18 142.3 88.4 151.5
H19 268.0 40.2 -19.8
H20 369.0 89.4 -242.4
H21 59.0 88.7 -554.9
H22 -167.8 -94.0 -80.4
H23 -291.0 -149.2 130.3